## Computed conformers of C[Si](C)(C)[C@]12SCCCCC[C@H]1CCS[C@H]2CSc1cn[nH]n1 (gas phase, atoms numbered as in the SMILES, hydrogens last, ±0.4 kJ/mol)

| conformer | shape | relative energy (kJ/mol) |
| --- | --- | --- |
| 1 | C1-Si2-C5-S6 -149°; S15-C16-C17-S18 -65°; C16-C17-S18-C19 -155°; C17-S18-C19-C20 -176°; Si2 on C5 equatorial; S6 on C5 axial; C11 on C12 equatorial; C17 on C16 equatorial | 0.0 |
| 2 | C1-Si2-C5-S6 74°; S15-C16-C17-S18 -66°; C16-C17-S18-C19 -65°; C17-S18-C19-C20 111° | 3.4 |
| 3 | C1-Si2-C5-S6 -148°; S15-C16-C17-S18 -73°; C16-C17-S18-C19 91°; C17-S18-C19-C20 -141°; Si2 on C5 equatorial; S6 on C5 axial; C11 on C12 equatorial; C17 on C16 equatorial | 4.7 |
| 4 | C1-Si2-C5-S6 -69°; S15-C16-C17-S18 -78°; C16-C17-S18-C19 -164°; C17-S18-C19-C20 -180° | 9.7 |
| 5 | C1-Si2-C5-S6 59°; S15-C16-C17-S18 -73°; C16-C17-S18-C19 -169°; C17-S18-C19-C20 -3° | 12.0 |